Calculated bond lengths and angles (isolated molecules, atoms numbered as in the SMILES, hydrogens last)

CCSc1nc(S(C)(=O)=O)c(C(=O)Nc2nn[nH]n2)o1:

{"bond": "C1-C2", "length_angstrom": 1.517}
{"bond": "C2-S3", "length_angstrom": 1.812}
{"bond": "S3-C4", "length_angstrom": 1.728}
{"bond": "C4:N5", "length_angstrom": 1.298}
{"bond": "N5:C6", "length_angstrom": 1.385}
{"bond": "C6-S7", "length_angstrom": 1.758}
{"bond": "S7-C8", "length_angstrom": 1.758}
{"bond": "S7=O9", "length_angstrom": 1.439}
{"bond": "S7=O10", "length_angstrom": 1.426}
{"bond": "C6:C11", "length_angstrom": 1.365}
{"bond": "C11-C12", "length_angstrom": 1.496}
{"bond": "C12=O13", "length_angstrom": 1.208}
{"bond": "C12-N14", "length_angstrom": 1.364}
{"bond": "N14-C15", "length_angstrom": 1.378}
{"bond": "C15:N16", "length_angstrom": 1.355}
{"bond": "N16:N17", "length_angstrom": 1.308}
{"bond": "N17:N18", "length_angstrom": 1.313}
{"bond": "N18:N19", "length_angstrom": 1.329}
{"bond": "C11:O20", "length_angstrom": 1.368}
{"bond": "O20:C4", "length_angstrom": 1.346}
{"bond": "N19:C15", "length_angstrom": 1.325}

{"angle": "C1-C2-S3", "value_degrees": 113.6}
{"angle": "C2-S3-C4", "value_degrees": 98.7}
{"angle": "S3-C4-N5", "value_degrees": 129.5}
{"angle": "S3-C4-O20", "value_degrees": 116.0}
{"angle": "N5-C4-O20", "value_degrees": 114.6}
{"angle": "C4-N5-C6", "value_degrees": 103.4}
{"angle": "N5-C6-S7", "value_degrees": 116.7}
{"angle": "N5-C6-C11", "value_degrees": 110.4}
{"angle": "S7-C6-C11", "value_degrees": 132.8}
{"angle": "C6-S7-C8", "value_degrees": 102.1}
{"angle": "C6-S7-O9", "value_degrees": 107.9}
{"angle": "C6-S7-O10", "value_degrees": 108.4}
{"angle": "C8-S7-O9", "value_degrees": 108.3}
{"angle": "C8-S7-O10", "value_degrees": 108.9}

CCSc1nnc(O)s1:

{"bond": "C1-C2", "length_angstrom": 1.517}
{"bond": "C2-S3", "length_angstrom": 1.812}
{"bond": "S3-C4", "length_angstrom": 1.742}
{"bond": "C4:N5", "length_angstrom": 1.297}
{"bond": "N5:N6", "length_angstrom": 1.381}
{"bond": "N6:C7", "length_angstrom": 1.289}
{"bond": "C7-O8", "length_angstrom": 1.336}
{"bond": "C7:S9", "length_angstrom": 1.729}
{"bond": "S9:C4", "length_angstrom": 1.743}

{"angle": "C1-C2-S3", "value_degrees": 113.5}
{"angle": "C2-S3-C4", "value_degrees": 99.5}
{"angle": "S3-C4-N5", "value_degrees": 125.6}
{"angle": "S3-C4-S9", "value_degrees": 119.9}
{"angle": "N5-C4-S9", "value_degrees": 114.5}
{"angle": "C4-N5-N6", "value_degrees": 112.5}
{"angle": "N5-N6-C7", "value_degrees": 111.8}
{"angle": "N6-C7-O8", "value_degrees": 124.5}
{"angle": "N6-C7-S9", "value_degrees": 115.8}
{"angle": "O8-C7-S9", "value_degrees": 119.7}
{"angle": "C7-S9-C4", "value_degrees": 85.4}

CC[Si](C)(C)[C@H](NO)[C@@H](C)n1cc(NO)c(C(=O)O)n1:

{"bond": "C1-C2", "length_angstrom": 1.530}
{"bond": "C2-Si3", "length_angstrom": 1.876}
{"bond": "Si3-C4", "length_angstrom": 1.866}
{"bond": "Si3-C5", "length_angstrom": 1.870}
{"bond": "Si3-C6", "length_angstrom": 1.924}
{"bond": "C6-N7", "length_angstrom": 1.462}
{"bond": "N7-O8", "length_angstrom": 1.449}
{"bond": "C6-C9", "length_angstrom": 1.539}
{"bond": "C9-C10", "length_angstrom": 1.516}
{"bond": "C9-N11", "length_angstrom": 1.462}
{"bond": "N11:C12", "length_angstrom": 1.363}
{"bond": "C12:C13", "length_angstrom": 1.379}
{"bond": "C13-N14", "length_angstrom": 1.396}
{"bond": "N14-O15", "length_angstrom": 1.429}
{"bond": "C13:C16", "length_angstrom": 1.410}
{"bond": "C16-C17", "length_angstrom": 1.457}
{"bond": "C17=O18", "length_angstrom": 1.213}
{"bond": "C17-O19", "length_angstrom": 1.341}
{"bond": "C16:N20", "length_angstrom": 1.343}
{"bond": "N20:N11", "length_angstrom": 1.325}

{"angle": "C1-C2-Si3", "value_degrees": 117.2}
{"angle": "C2-Si3-C4", "value_degrees": 107.0}
{"angle": "C2-Si3-C5", "value_degrees": 110.4}
{"angle": "C2-Si3-C6", "value_degrees": 106.9}
{"angle": "C4-Si3-C5", "value_degrees": 110.1}
{"angle": "C4-Si3-C6", "value_degrees": 113.7}
{"angle": "C5-Si3-C6", "value_degrees": 108.6}
{"angle": "Si3-C6-N7", "value_degrees": 103.8}
{"angle": "Si3-C6-C9", "value_degrees": 120.9}
{"angle": "N7-C6-C9", "value_degrees": 112.7}
{"angle": "C6-N7-O8", "value_degrees": 109.3}
{"angle": "C6-C9-C10", "value_degrees": 114.0}
{"angle": "C6-C9-N11", "value_degrees": 110.7}
{"angle": "C10-C9-N11", "value_degrees": 111.0}

CC[Si](C)(C)[C@H](c1cccnn1)c1cccc(O)c1CO:

{"bond": "C1-C2", "length_angstrom": 1.532}
{"bond": "C2-Si3", "length_angstrom": 1.877}
{"bond": "Si3-C4", "length_angstrom": 1.874}
{"bond": "Si3-C5", "length_angstrom": 1.863}
{"bond": "Si3-C6", "length_angstrom": 1.927}
{"bond": "C6-C7", "length_angstrom": 1.505}
{"bond": "C7:C8", "length_angstrom": 1.405}
{"bond": "C8:C9", "length_angstrom": 1.372}
{"bond": "C9:C10", "length_angstrom": 1.396}
{"bond": "C10:N11", "length_angstrom": 1.324}
{"bond": "N11:N12", "length_angstrom": 1.337}
{"bond": "C6-C13", "length_angstrom": 1.515}
{"bond": "C13:C14", "length_angstrom": 1.398}
{"bond": "C14:C15", "length_angstrom": 1.389}
{"bond": "C15:C16", "length_angstrom": 1.387}
{"bond": "C16:C17", "length_angstrom": 1.389}
{"bond": "C17-O18", "length_angstrom": 1.360}
{"bond": "C17:C19", "length_angstrom": 1.402}
{"bond": "C19-C20", "length_angstrom": 1.502}
{"bond": "C20-O21", "length_angstrom": 1.426}
{"bond": "N12:C7", "length_angstrom": 1.333}
{"bond": "C19:C13", "length_angstrom": 1.399}

{"angle": "C1-C2-Si3", "value_degrees": 116.9}
{"angle": "C2-Si3-C4", "value_degrees": 106.9}
{"angle": "C2-Si3-C5", "value_degrees": 109.7}
{"angle": "C2-Si3-C6", "value_degrees": 117.6}
{"angle": "C4-Si3-C5", "value_degrees": 109.9}
{"angle": "C4-Si3-C6", "value_degrees": 106.0}
{"angle": "C5-Si3-C6", "value_degrees": 106.7}
{"angle": "Si3-C6-C7", "value_degrees": 114.6}
{"angle": "Si3-C6-C13", "value_degrees": 115.3}
{"angle": "C7-C6-C13", "value_degrees": 115.5}
{"angle": "C6-C7-C8", "value_degrees": 119.8}
{"angle": "C6-C7-N12", "value_degrees": 119.0}
{"angle": "C8-C7-N12", "value_degrees": 121.2}
{"angle": "C7-C8-C9", "value_degrees": 118.2}

CC[Si](C)(C)[C@]1(NC(=O)c2c[nH]nn2)CSC[C@H](N)[C@@H](/C=N/O)O1:

{"bond": "C1-C2", "length_angstrom": 1.530}
{"bond": "C2-Si3", "length_angstrom": 1.871}
{"bond": "Si3-C4", "length_angstrom": 1.872}
{"bond": "Si3-C5", "length_angstrom": 1.864}
{"bond": "Si3-C6", "length_angstrom": 1.941}
{"bond": "C6-N7", "length_angstrom": 1.461}
{"bond": "N7-C8", "length_angstrom": 1.345}
{"bond": "C8=O9", "length_angstrom": 1.226}
{"bond": "C8-C10", "length_angstrom": 1.480}
{"bond": "C10:C11", "length_angstrom": 1.371}
{"bond": "C11:N12", "length_angstrom": 1.346}
{"bond": "N12:N13", "length_angstrom": 1.344}
{"bond": "N13:N14", "length_angstrom": 1.298}
{"bond": "C6-C15", "length_angstrom": 1.526}
{"bond": "C15-S16", "length_angstrom": 1.805}
{"bond": "S16-C17", "length_angstrom": 1.806}
{"bond": "C17-C18", "length_angstrom": 1.527}
{"bond": "C18-N19", "length_angstrom": 1.460}
{"bond": "C18-C20", "length_angstrom": 1.533}
{"bond": "C20-C21", "length_angstrom": 1.495}
{"bond": "C21=N22", "length_angstrom": 1.271}
{"bond": "N22-O23", "length_angstrom": 1.401}
{"bond": "C20-O24", "length_angstrom": 1.422}
{"bond": "O24-C6", "length_angstrom": 1.437}
{"bond": "N14:C10", "length_angstrom": 1.362}

{"angle": "C1-C2-Si3", "value_degrees": 116.2}
{"angle": "C2-Si3-C4", "value_degrees": 108.9}
{"angle": "C2-Si3-C5", "value_degrees": 109.7}
{"angle": "C2-Si3-C6", "value_degrees": 112.3}
{"angle": "C4-Si3-C5", "value_degrees": 110.5}
{"angle": "C4-Si3-C6", "value_degrees": 110.1}
{"angle": "C5-Si3-C6", "value_degrees": 105.2}
{"angle": "Si3-C6-N7", "value_degrees": 109.0}
{"angle": "Si3-C6-C15", "value_degrees": 115.1}
{"angle": "Si3-C6-O24", "value_degrees": 108.9}
{"angle": "N7-C6-C15", "value_degrees": 110.9}
{"angle": "N7-C6-O24", "value_degrees": 99.5}
{"angle": "C15-C6-O24", "value_degrees": 112.2}
{"angle": "C6-N7-C8", "value_degrees": 127.3}

CC[Si](C)(C)[C@]1(O)CCS[C@H]1F:

{"bond": "C1-C2", "length_angstrom": 1.531}
{"bond": "C2-Si3", "length_angstrom": 1.870}
{"bond": "Si3-C4", "length_angstrom": 1.867}
{"bond": "Si3-C5", "length_angstrom": 1.870}
{"bond": "Si3-C6", "length_angstrom": 1.925}
{"bond": "C6-O7", "length_angstrom": 1.428}
{"bond": "C6-C8", "length_angstrom": 1.537}
{"bond": "C8-C9", "length_angstrom": 1.526}
{"bond": "C9-S10", "length_angstrom": 1.832}
{"bond": "S10-C11", "length_angstrom": 1.778}
{"bond": "C11-F12", "length_angstrom": 1.408}
{"bond": "C11-C6", "length_angstrom": 1.527}

{"angle": "C1-C2-Si3", "value_degrees": 115.5}
{"angle": "C2-Si3-C4", "value_degrees": 109.7}
{"angle": "C2-Si3-C5", "value_degrees": 109.2}
{"angle": "C2-Si3-C6", "value_degrees": 107.3}
{"angle": "C4-Si3-C5", "value_degrees": 109.6}
{"angle": "C4-Si3-C6", "value_degrees": 108.5}
{"angle": "C5-Si3-C6", "value_degrees": 112.4}
{"angle": "Si3-C6-O7", "value_degrees": 103.4}
{"angle": "Si3-C6-C8", "value_degrees": 115.4}
{"angle": "Si3-C6-C11", "value_degrees": 112.7}
{"angle": "O7-C6-C8", "value_degrees": 111.8}
{"angle": "O7-C6-C11", "value_degrees": 109.7}
{"angle": "C8-C6-C11", "value_degrees": 103.8}
{"angle": "C6-C8-C9", "value_degrees": 108.5}